## Computed proton affinity by substituent (gas phase, 298.15 K, ±3 kJ/mol)

substituent: molecule | product | proton affinity (kJ/mol)
cyanomethyl: N#CCCC(=O)c1cccs1 | N#CCCC(=[OH+])c1cccs1 | 852
chloro: O=C(CCl)c1cccs1 | [OH+]=C(CCl)c1cccs1 | 861
H: 2-acetylthiophene, CC(=O)c1cccs1 | CC(=[OH+])c1cccs1 | 868
4-(trifluoromethyl)phenyl: O=C(Cc1ccc(C(F)(F)F)cc1)c1cccs1 | [OH+]=C(Cc1ccc(C(F)(F)F)cc1)c1cccs1 | 876
methylthio: CSCC(=O)c1cccs1 | CSCC(=[OH+])c1cccs1 | 890
carboxy: O=C(O)CC(=O)c1cccs1 | O=C(O)CC(=[OH+])c1cccs1 | 893
4-methylphenyl: Cc1ccc(CC(=O)c2cccs2)cc1 | Cc1ccc(CC(=[OH+])c2cccs2)cc1 | 903